Conformers of FCc1ccc(S)[nH]1 (calculated, isolated molecules, atoms numbered as in the SMILES, hydrogens last, machine-learned potential, ±0.1 kcal/mol)

conformer	shape	relative energy (kcal/mol)
1	F1-C2-C3-C4 -114°; C5-C6-S7-H13 94°	0.00
2	F1-C2-C3-C4 -13°; C5-C6-S7-H13 96°	2.93
3	F1-C2-C3-C4 13°; C5-C6-S7-H13 95°	2.94